Enthalpies of homolysis, calculated (gas phase, 298.15 K, some bonds left out, ±0.02 eV)

COC(=O)CC=CCO

bond	radicals formed	enthalpy of homolysis (eV)
C-H	COC(=O)CC=[C]CO + [H]	4.670
C-H	COC(=O)C[C]=CCO + [H]	4.664
O-H	COC(=O)CC=CC[O] + [H]	4.603
C-O	C[O] + O=[C]CC=CCO	4.363
C-H	[CH2]OC(=O)CC=CCO + [H]	4.333
C-C	[CH]=CCC(=O)OC + [CH2]O	4.271
C-C	[CH2]C(=O)OC + [CH]=CCO	4.230
C-O	[CH3] + [O]C(=O)CC=CCO	3.831
C-H	COC(=O)[CH]C=CCO + [H]	3.552
C-O	[CH2]C=CCC(=O)OC + [OH]	3.468
C-C	CO[C]=O + [CH2]C=CCO	3.431
C-H	COC(=O)CC=C[CH]O + [H]	3.380

COC(=O)CC=CF

bond	radicals formed	enthalpy of homolysis (eV)
C-F	[CH]=CCC(=O)OC + [F]	5.396
C-H	COC(=O)CC=[C]F + [H]	4.932
C-H	COC(=O)C[C]=CF + [H]	4.893
C-C	[CH2]C(=O)OC + [CH]=CF	4.357
C-O	C[O] + O=[C]CC=CF	4.356
C-H	[CH2]OC(=O)CC=CF + [H]	4.319
C-O	[CH3] + [O]C(=O)CC=CF	3.825
C-H	COC(=O)[CH]C=CF + [H]	3.535
C-C	CO[C]=O + [CH2]C=CF	3.411

COC(=O)CC=CN

bond	radicals formed	enthalpy of homolysis (eV)
C-H	COC(=O)C[C]=CN + [H]	4.899
C-H	COC(=O)CC=[C]N + [H]	4.652
C-N	[CH]=CCC(=O)OC + [NH2]	4.530
C-O	C[O] + NC=CC[C]=O	4.360
C-C	[CH2]C(=O)OC + [CH]=CN	4.343
C-H	[CH2]OC(=O)CC=CN + [H]	4.314
N-H	COC(=O)CC=C[NH] + [H]	3.830
C-H	COC(=O)[CH]C=CN + [H]	3.448
C-C	CO[C]=O + [CH2]C=CN	3.383